# Calculated bond dissociation enthalpies (gas phase, 298.15 K, machine-learned potential, ±1.8 kJ/mol)

## C=CC(O)C=C

| bond | radicals formed | bond dissociation enthalpy (kJ/mol) |
| --- | --- | --- |
| C-H | C=C[C](O)C=C + [H] | 291.9 |
| C-O | C=C[CH]C=C + [OH] | 294.6 |
| C-C | [CH]=C + C=C[CH]O | 339.1 |
| O-H | C=CC([O])C=C + [H] | 448.0 |
| C-H | C=[C]C(O)C=C + [H] | 457.4 |
| C-H | [CH]=CC(O)C=C + [H] | 466.5 |

## CP(C)c1ccco1

| bond | radicals formed | bond dissociation enthalpy (kJ/mol) |
| --- | --- | --- |
| C-P | [CH3] + C[P]c1ccco1 | 291.5 |
| C-P | C[P]C + [c]1ccco1 | 397.4 |
| C-H | [CH2]P(C)c1ccco1 + [H] | 412.5 |
| C-H | CP(C)c1cc[c]o1 + [H] | 496.8 |
| C-H | CP(C)c1c[c]co1 + [H] | 501.2 |
| C-H | CP(C)c1[c]cco1 + [H] | 501.5 |